Acidities, calculated (gas phase, 298.15 K, machine-learned potential, ±1.9 kJ/mol):

**C=C(C)CC(=O)C(C)=O**

ion formed: atom; deprotonation enthalpy (kJ/mol)
C=C(C)[CH-]C(=O)C(C)=O: C; 1435.0
C=C(C)CC(=O)C([CH2-])=O: C; 1478.3

**O=S(=O)(CCl)NCO**

O=S(=O)(CCl)[N-]CO: N; 1404.8
O=S(=O)(CCl)NC[O-]: O; 1453.8
O=S(=O)([CH-]Cl)NCO: C; 1493.0

**Fc1[nH]ccc1Cl**

Fc1[n-]ccc1Cl: N; 1420.1

**C#CCC(Br)CC**

[C-]#CCC(Br)CC: C; 1555.7